Distorted molecules: calculated positions (nm), displacements from the relaxed shape (nm), forces (kJ/mol/nm, ±9) and work on the way back, half of force times distance (kJ/mol); atoms in the order of the SMILES, hydrogens last

# CSc1nccc(-c2ccc([N+](=O)[O-])cc2)n1

atom x y z dx dy dz Fx Fy Fz work
C1 0.2667 0.2861 0.3660 -0.0044 -0.0003 0.0026 4814 1164 -3768 15.7
S2 0.2839 0.1406 0.2431 0.0025 -0.0115 -0.0014 -870 2060 1240 13.8
C3 0.1243 0.1559 0.1801 0.0052 0.0035 0.0003 -4003 1369 -969 8.2
N4 0.0195 0.2491 0.2109 -0.0113 0.0071 -0.0132 7568 -86 3385 65.4
C5 -0.0971 0.2279 0.1758 -0.0064 -0.0062 0.0068 -5639 1077 -3204 -3.8
C6 -0.1347 0.1402 0.0694 -0.0109 -0.0006 -0.0031 3508 -787 601 19.8
C7 -0.0168 0.0643 0.0238 0.0065 0.0119 -0.0092 -6338 -450 -81 22.9
C8 -0.0486 -0.0525 -0.0693 -0.0031 0.0006 -0.0008 2261 483 -895 3.0
C9 0.0393 -0.1545 -0.0786 0.0017 0.0108 -0.0085 4453 -2794 4173 29.0
C10 0.0306 -0.2694 -0.1547 0.0127 -0.0031 0.0083 -6271 6315 -1593 56.2
C11 -0.0760 -0.2583 -0.2378 0.0092 -0.0055 0.0170 -3754 282 -5710 66.6
N12 -0.1022 -0.3586 -0.3683 0.0042 0.0003 -0.0143 6669 -1698 8936 50.1
O13 -0.0331 -0.4602 -0.3548 0.0007 -0.0032 -0.0066 154 -219 -1075 -4.0
O14 -0.1884 -0.3393 -0.4360 0.0070 0.0033 0.0002 -5936 1488 -5628 18.9
C15 -0.1723 -0.1471 -0.2603 -0.0036 -0.0049 -0.0036 1376 -3701 -1488 -9.3
C16 -0.1394 -0.0563 -0.1750 0.0089 -0.0139 -0.0125 -3228 7962 4170 95.8
N17 0.0934 0.0686 0.0887 -0.0050 0.0106 0.0013 3191 -1565 -506 16.6
H18 0.2385 0.3825 0.3106 -0.0062 0.0032 -0.0034 509 -1557 667 5.2
H19 0.3786 0.2914 0.4017 0.0083 -0.0029 -0.0055 -2363 153 -159 9.6
H20 0.1970 0.2630 0.4335 -0.0012 -0.0007 -0.0070 -2229 -903 2678 7.7
H21 -0.1716 0.3100 0.2061 -0.0078 0.0046 0.0014 751 -1445 -58 6.3
H22 -0.2343 0.1245 0.0355 -0.0104 -0.0113 0.0032 -369 13 -209 -1.5
H23 0.1254 -0.1770 -0.0050 0.0080 -0.0050 -0.0072 -1260 1575 -701 6.5
H24 0.0767 -0.3504 -0.1648 -0.0037 0.0038 0.0007 4566 -5998 -9 19.8
H25 -0.2533 -0.1243 -0.3369 -0.0065 0.0111 -0.0062 1448 -1191 992 14.4
H26 -0.2065 0.0399 -0.1656 0.0051 -0.0053 -0.0011 993 -1548 -786 -7.1

Sum of the work: 525.9 kJ/mol. Energy above the relaxed shape: 534.3 kJ/mol

# O=COCOC(F)(F)F

atom x y z dx dy dz Fx Fy Fz work
O1 0.2275 -0.1688 -0.0102 -0.0007 -0.0065 -0.0007 427 -1237 2561 -3.0
C2 0.1995 -0.0803 -0.0806 0.0041 0.0002 0.0102 -797 1212 -5575 29.9
O3 0.0987 0.0116 -0.0734 -0.0022 -0.0010 -0.0016 748 -1182 1417 1.4
C4 0.0338 0.0049 0.0583 -0.0061 -0.0017 0.0016 3630 -112 726 10.4
O5 -0.0536 0.1038 0.0615 0.0039 -0.0033 0.0007 -3731 550 -756 8.4
C6 -0.1821 0.0651 0.0132 -0.0011 -0.0060 -0.0066 1040 3224 5555 28.6
F7 -0.2528 0.1787 0.0346 0.0061 0.0020 0.0052 -46 -1131 -865 3.5
F8 -0.2326 -0.0281 0.0976 -0.0005 -0.0017 0.0021 145 206 -1214 1.5
F9 -0.1800 0.0292 -0.1053 0.0026 0.0019 0.0005 -529 -1183 -2874 2.5
H10 0.2391 -0.0786 -0.1921 0.0017 -0.0083 -0.0011 -338 536 1950 3.6
H11 -0.0033 -0.0963 0.0783 -0.0007 -0.0042 0.0051 24 290 -114 0.9
H12 0.1102 0.0406 0.1344 -0.0027 0.0103 0.0011 -573 -1174 -813 5.7

Sum of the work: 93.5 kJ/mol. Energy above the relaxed shape: 92.6 kJ/mol